**Conformers (calculated, isolated molecules, atoms numbered as in the SMILES, hydrogens last, ±0.1 kcal/mol)**

CC#C[C@H](O)CC=O

{"conformer": "1", "shape": "C3-C4-O5-H13 172°; C3-C4-C6-C7 -177°; C4-C6-C7-O8 -3°; hydrogen bond O5-H···O8 2.15 Å", "energy_above_the_lowest_kcal_per_mol": 0.00}
{"conformer": "2", "shape": "C3-C4-O5-H13 -61°; C3-C4-C6-C7 66°; C4-C6-C7-O8 12°; hydrogen bond O5-H···O8 2.11 Å", "energy_above_the_lowest_kcal_per_mol": 0.07}
{"conformer": "3", "shape": "C3-C4-O5-H13 44°; C3-C4-C6-C7 -71°; C4-C6-C7-O8 -8°", "energy_above_the_lowest_kcal_per_mol": 1.52}
{"conformer": "4", "shape": "C3-C4-O5-H13 43°; C3-C4-C6-C7 53°; C4-C6-C7-O8 -143°", "energy_above_the_lowest_kcal_per_mol": 1.53}
{"conformer": "5", "shape": "C3-C4-O5-H13 61°; C3-C4-C6-C7 -166°; C4-C6-C7-O8 21°", "energy_above_the_lowest_kcal_per_mol": 1.61}

O=Cc1nc(S(=O)(=O)NC(=O)O)ncc1F

{"conformer": "1", "shape": "O1-C2-C3-N4 -180°; N4-C5-S6-O7 34°; C5-S6-N9-C10 -54°; S6-N9-C10-O11 -4°; N9-C10-O12-H19 -180°", "energy_above_the_lowest_kcal_per_mol": 0.00}
{"conformer": "2", "shape": "O1-C2-C3-N4 -178°; N4-C5-S6-O7 136°; C5-S6-N9-C10 -70°; S6-N9-C10-O11 154°; N9-C10-O12-H19 -2°; hydrogen bond O12-H···O8 1.84 Å", "energy_above_the_lowest_kcal_per_mol": 0.09}
{"conformer": "3", "shape": "O1-C2-C3-N4 179°; N4-C5-S6-O7 -146°; C5-S6-N9-C10 -55°; S6-N9-C10-O11 -4°; N9-C10-O12-H19 180°", "energy_above_the_lowest_kcal_per_mol": 0.29}
{"conformer": "4", "shape": "O1-C2-C3-N4 -179°; N4-C5-S6-O7 -34°; C5-S6-N9-C10 -75°; S6-N9-C10-O11 157°; N9-C10-O12-H19 0°; hydrogen bond O12-H···O8 1.83 Å", "energy_above_the_lowest_kcal_per_mol": 0.29}
{"conformer": "5", "shape": "O1-C2-C3-N4 180°; N4-C5-S6-O7 -44°; C5-S6-N9-C10 74°; S6-N9-C10-O11 -157°; N9-C10-O12-H19 4°; hydrogen bond O12-H···O7 1.82 Å", "energy_above_the_lowest_kcal_per_mol": 0.40}

CS(=O)(=O)[C@](O)(Cc1nc(/C(=N\OCCO)C(N)=O)n[nH]1)C(N)=O

{"conformer": "1", "shape": "C1-S2-C5-O6 -83°; S2-C5-O6-H28 -79°; S2-C5-C7-C8 61°; C5-C7-C8-N9 55°; N9-C10-C11-N12 128°; hydrogen bond O6-H···N9 1.94 Å; hydrogen bond O16-H···N20 2.20 Å; hydrogen bond N18-H···O4 2.10 Å", "energy_above_the_lowest_kcal_per_mol": 0.00}
{"conformer": "2", "shape": "C1-S2-C5-O6 -49°; S2-C5-O6-H28 96°; S2-C5-C7-C8 -167°; C5-C7-C8-N9 107°; N9-C10-C11-N12 131°; hydrogen bond O6-H···O24 1.94 Å; hydrogen bond N23-H···N9 2.22 Å", "energy_above_the_lowest_kcal_per_mol": 2.41}
{"conformer": "3", "shape": "C1-S2-C5-O6 53°; S2-C5-O6-H28 105°; S2-C5-C7-C8 -174°; C5-C7-C8-N9 127°; N9-C10-C11-N12 -61°; hydrogen bond O6-H···O24 1.90 Å; hydrogen bond O16-H···N12 2.16 Å; hydrogen bond N23-H···O4 2.23 Å", "energy_above_the_lowest_kcal_per_mol": 2.53}
{"conformer": "4", "shape": "C1-S2-C5-O6 -48°; S2-C5-O6-H28 -152°; S2-C5-C7-C8 178°; C5-C7-C8-N9 -59°; N9-C10-C11-N12 -125°; hydrogen bond O6-H···N9 1.92 Å", "energy_above_the_lowest_kcal_per_mol": 3.26}
{"conformer": "5", "shape": "C1-S2-C5-O6 -54°; S2-C5-O6-H28 -178°; S2-C5-C7-C8 179°; C5-C7-C8-N9 -32°; N9-C10-C11-N12 139°; hydrogen bond O6-H···N9 2.04 Å; hydrogen bond O16-H···N20 2.23 Å; hydrogen bond N23-H···O3 2.05 Å", "energy_above_the_lowest_kcal_per_mol": 4.53}

ON[C@]1(OC(F)(F)F)CCCSCC1

{"conformer": "1", "shape": "H15-O1-N2-C3 -110°; O1-N2-C3-O4 73°; N2-C3-O4-C5 41°; C3-O4-C5-F6 166°", "energy_above_the_lowest_kcal_per_mol": 0.00}
{"conformer": "2", "shape": "H15-O1-N2-C3 -120°; O1-N2-C3-O4 -71°; N2-C3-O4-C5 53°; C3-O4-C5-F6 51°", "energy_above_the_lowest_kcal_per_mol": 0.76}
{"conformer": "3", "shape": "H15-O1-N2-C3 -125°; O1-N2-C3-O4 -55°; N2-C3-O4-C5 -75°; C3-O4-C5-F6 -77°", "energy_above_the_lowest_kcal_per_mol": 1.56}
{"conformer": "4", "shape": "H15-O1-N2-C3 -120°; O1-N2-C3-O4 -74°; N2-C3-O4-C5 43°; C3-O4-C5-F6 176°", "energy_above_the_lowest_kcal_per_mol": 1.98}
{"conformer": "5", "shape": "H15-O1-N2-C3 -127°; O1-N2-C3-O4 -46°; N2-C3-O4-C5 -67°; C3-O4-C5-F6 -77°", "energy_above_the_lowest_kcal_per_mol": 2.03}

NS(=O)(=O)c1cc(C(=O)O)nc2c1SCC2

{"conformer": "1", "shape": "H17-N1-S2-O3 -1°; N1-S2-C5-C6 -107°; C6-C7-C8-O9 1°; C7-C8-O10-H20 0°; hydrogen bond O10-H···N11 2.00 Å", "energy_above_the_lowest_kcal_per_mol": 0.00}
{"conformer": "2", "shape": "H17-N1-S2-O3 -10°; N1-S2-C5-C6 -120°; C6-C7-C8-O9 0°; C7-C8-O10-H20 0°; hydrogen bond O10-H···N11 2.00 Å", "energy_above_the_lowest_kcal_per_mol": 1.04}
{"conformer": "3", "shape": "H17-N1-S2-O3 -138°; N1-S2-C5-C6 -108°; C6-C7-C8-O9 0°; C7-C8-O10-H20 0°; hydrogen bond O10-H···N11 2.00 Å", "energy_above_the_lowest_kcal_per_mol": 1.10}
{"conformer": "4", "shape": "H17-N1-S2-O3 -6°; N1-S2-C5-C6 27°; C6-C7-C8-O9 0°; C7-C8-O10-H20 0°; hydrogen bond O10-H···N11 2.00 Å", "energy_above_the_lowest_kcal_per_mol": 1.30}
{"conformer": "5", "shape": "H17-N1-S2-O3 0°; N1-S2-C5-C6 -108°; C6-C7-C8-O9 1°; C7-C8-O10-H20 -180°", "energy_above_the_lowest_kcal_per_mol": 2.59}

C#CC[C@H]1C[N@]1NC(C)=O

{"conformer": "1", "shape": "C2-C3-C4-C5 89°; C5-N6-N7-C8 -137°; N6-N7-C8-C9 -163°", "energy_above_the_lowest_kcal_per_mol": 0.00}
{"conformer": "2", "shape": "C2-C3-C4-C5 -151°; C5-N6-N7-C8 74°; N6-N7-C8-C9 162°", "energy_above_the_lowest_kcal_per_mol": 0.83}
{"conformer": "3", "shape": "C2-C3-C4-C5 -152°; C5-N6-N7-C8 72°; N6-N7-C8-C9 166°", "energy_above_the_lowest_kcal_per_mol": 0.83}
{"conformer": "4", "shape": "C2-C3-C4-C5 -151°; C5-N6-N7-C8 -35°; N6-N7-C8-C9 -178°", "energy_above_the_lowest_kcal_per_mol": 0.85}